Computed positions (Å), relaxed positions (Å), forces (eV/Å, ±0.009) and work on the way back, half of force times distance (eV), a distorted molecule. Atoms in the order of the SMILES, hydrogens last

**C=C(CO)CO/C=C/c1ccc(F)cc1**

C1: at (-3.890, 0.073, 2.133); relaxed (-3.957, 0.074, 2.162); force (-4.532, -3.150, 2.669); work (0.189)
C2: at (-3.020, 0.889, 1.681); relaxed (-2.990, 0.867, 1.702); force (3.095, 3.221, -0.703); work (0.004)
C3: at (-3.055, 2.449, 1.615); relaxed (-3.124, 2.364, 1.668); force (-6.564, -0.793, 1.336); work (0.296)
O4: at (-3.382, 2.938, 0.269); relaxed (-3.362, 2.862, 0.361); force (0.343, 0.448, 2.689); work (0.110)
C5: at (-1.736, 0.317, 1.342); relaxed (-1.690, 0.297, 1.229); force (2.759, -0.242, -2.957); work (0.233)
O6: at (-1.404, 0.836, -0.076); relaxed (-1.393, 0.843, -0.057); force (-3.498, 1.060, 2.962); work (0.013)
C7: at (-0.289, 0.562, -0.598); relaxed (-0.237, 0.424, -0.631); force (7.397, -5.341, 0.511); work (0.552)
C8: at (0.781, -0.350, -0.061); relaxed (0.658, -0.427, -0.117); force (-4.390, 2.452, -2.427); work (0.244)
C9: at (1.927, -0.944, -0.769); relaxed (1.872, -0.844, -0.831); force (-10.445, 6.036, -8.243); work (0.845)
C10: at (1.821, -0.724, -2.329); relaxed (1.954, -0.869, -2.227); force (12.426, -4.638, 7.697); work (1.555)
C11: at (3.152, -1.228, -2.812); relaxed (3.121, -1.255, -2.873); force (-5.997, 1.080, -5.094); work (0.234)
C12: at (4.131, -1.702, -2.042); relaxed (4.209, -1.634, -2.108); force (3.090, 1.262, -2.290); work (0.239)
F13: at (5.340, -1.934, -2.646); relaxed (5.338, -2.019, -2.727); force (-0.576, -0.762, -0.050); work (0.035)
C14: at (4.150, -1.456, -0.769); relaxed (4.167, -1.641, -0.726); force (2.028, -2.568, 5.963); work (0.383)
C15: at (2.959, -1.119, -0.113); relaxed (2.992, -1.246, -0.098); force (7.567, -2.805, 4.390); work (0.336)
H16: at (-3.822, -1.061, 2.197); relaxed (-3.853, -1.003, 2.161); force (0.518, 1.652, -0.396); work (0.047)
H17: at (-4.830, 0.395, 2.642); relaxed (-4.876, 0.487, 2.554); force (0.724, 0.090, -0.795); work (0.022)
H18: at (-4.070, 2.735, 2.103); relaxed (-3.975, 2.673, 2.271); force (1.821, -0.519, 0.060); work (0.108)
H19: at (-2.301, 2.878, 2.215); relaxed (-2.223, 2.823, 2.093); force (1.378, 0.764, -0.192); work (0.044)
H20: at (-2.726, 2.371, -0.015); relaxed (-2.692, 2.476, -0.208); force (2.166, -1.327, -3.574); work (0.312)
H21: at (-1.657, -0.737, 1.235); relaxed (-1.736, -0.793, 1.163); force (-0.886, -1.180, -0.228); work (0.076)
H22: at (-0.823, 0.457, 1.927); relaxed (-0.883, 0.574, 1.916); force (-0.323, 1.242, 0.358); work (0.080)
H23: at (-0.111, 0.854, -1.606); relaxed (-0.109, 0.881, -1.603); force (-0.253, 0.896, -0.550); work (0.011)
H24: at (0.532, -0.935, 0.752); relaxed (0.526, -0.827, 0.878); force (-0.610, -0.559, 2.258); work (0.114)
H25: at (1.088, -0.636, -2.911); relaxed (1.088, -0.611, -2.822); force (-6.030, 1.013, -4.224); work (-0.175)
H26: at (3.301, -1.408, -3.957); relaxed (3.188, -1.285, -3.951); force (-0.282, 0.672, 2.087); work (0.064)
H27: at (5.007, -1.944, -0.165); relaxed (5.035, -1.950, -0.164); force (-1.211, 1.471, -0.945); work (-0.022)
H28: at (2.884, -1.241, 0.972); relaxed (2.947, -1.242, 0.983); force (0.282, 0.527, -0.315); work (0.007)

Sum of the work: 5.954 eV. Energy above the relaxed shape: 6.209 eV